Computed isomers (gas phase, 298.15 K)

C11H8N2O4 (±0.3 kcal/mol)

isomer: enthalpy above the lowest of these (kcal/mol)
- C#C/C=N\OC(=O)Cc1ccc([N+](=O)[O-])cc1: 0.0
- C#C/C=N/OC(=O)Cc1ccc([N+](=O)[O-])cc1: 0.0

C4H6N4O2 (±0.2 kcal/mol)

- NCc1nnoc1/C=N\O: 1.7
- NCc1nnoc1/C=N/O: 0.0

C5H7FO (±0.17 kcal/mol)

- F[C@@H]1O[C@@H]1C1CC1: 0.5
- F[C@@H]1O[C@H]1C1CC1: 0.0

C13H18F3N3O3 (±0.3 kcal/mol)

- C[C@@](O)(C[C@@H]1C[C@@H]2COC[C@H]2[C@@H](F)[C@H]1C(F)F)c1nnon1: 1.0
- C[C@@](O)(C[C@@H]1C[C@H]2COC[C@@H]2[C@@H](F)[C@@H]1C(F)F)c1nnon1: 0.8
- C[C@@](O)(C[C@@H]1C[C@@H]2COC[C@H]2[C@@H](F)[C@@H]1C(F)F)c1nnon1: 0.6
- C[C@@](O)(C[C@@H]1C[C@H]2COC[C@H]2[C@H](F)[C@@H]1C(F)F)c1nnon1: 0.0

C5H7BN2O4 (±0.5 kcal/mol)

- N#CCCC(=O)O/N=C/B(O)O: 66.4
- COC(=O)n1ccc(B(O)O)n1: 33.2
- CC(=O)Oc1cc(B(O)O)n[nH]1: 31.6
- CC(=O)Oc1cc(B(O)O)[nH]n1: 30.7
- O=C(O)Cc1cc(B(O)O)[nH]n1: 19.8
- O=C(NB(O)O)Nc1ccco1: 0.0

C13H21NO3Si (±0.3 kcal/mol)

- CCO/C(=N\O)c1cc(OC)cc([Si](C)(C)C)c1: 1.4
- CCO/C(=N/O)c1cc(OC)cc([Si](C)(C)C)c1: 0.0

C10H15N3O5S (±0.3 kcal/mol)

- CC[C@@H]1CC[C@H](S(C)(=O)=O)[C@@H]1C(=O)Oc1nnno1: 3.9
- CC[C@@H]1CC[C@@H](S(C)(=O)=O)[C@H]1C(=O)Oc1nnno1: 2.9
- CC[C@@H]1CC[C@@H](S(C)(=O)=O)[C@@H]1C(=O)Oc1nnno1: 1.2
- CC[C@@H]1CC[C@H](S(C)(=O)=O)[C@H]1C(=O)Oc1nnno1: 0.0

C8H12O (±0.19 kcal/mol)

- C=CC/C=C\COC=C: 1.4
- C=CC/C=C/COC=C: 0.0